Distorted molecules: calculated positions (Å), relaxed positions (Å), forces (eV/Å, ±0.009) and work on the way back, half of force times distance (eV); atoms in the order of the SMILES, hydrogens last

## C=C[C@H](S/C=C\c1ccncc1)c1ccncc1

{"atoms": ["C", "C", "C", "S", "C", "C", "C", "C", "C", "N", "C", "C", "C", "C", "C", "N", "C", "C", "H", "H", "H", "H", "H", "H", "H", "H", "H", "H", "H", "H", "H", "H"],
 "positions": [[2.779, 2.175, -0.857], [1.53, 2.043, -0.413], [1.162, 1.179, 0.75], [0.024, -0.167, 0.245], [1.041, -0.993, -0.904], [0.707, -2.016, -1.71], [-0.577, -2.696, -1.851], [-0.808, -3.466, -2.996], [-2.007, -4.046, -3.074], [-3.024, -4.047, -2.276], [-2.796, -3.328, -1.175], [-1.614, -2.645, -0.917], [0.456, 1.95, 1.837], [1.008, 2.054, 3.108], [0.339, 2.794, 4.077], [-0.819, 3.421, 3.863], [-1.345, 3.309, 2.641], [-0.757, 2.595, 1.605], [3.602, 1.658, -0.379], [3.011, 2.809, -1.699], [0.715, 2.565, -0.899], [2.058, 0.716, 1.165], [2.046, -0.595, -0.968], [1.488, -2.365, -2.376], [-0.041, -3.558, -3.756], [-2.213, -4.694, -4.052], [-3.603, -3.297, -0.455], [-1.513, -2.11, 0.015], [1.945, 1.57, 3.346], [0.755, 2.888, 5.072], [-2.286, 3.82, 2.481], [-1.243, 2.54, 0.642]],
 "relaxed_positions": [[2.779, 2.175, -0.857], [1.53, 2.043, -0.413], [1.162, 1.179, 0.75], [0.024, -0.167, 0.245], [1.041, -0.993, -0.904], [0.707, -2.016, -1.71], [-0.577, -2.696, -1.851], [-0.808, -3.466, -2.996], [-2.026, -4.105, -3.164], [-3.024, -4.047, -2.276], [-2.796, -3.328, -1.175], [-1.614, -2.645, -0.917], [0.456, 1.95, 1.837], [1.008, 2.054, 3.108], [0.339, 2.794, 4.077], [-0.819, 3.421, 3.863], [-1.345, 3.309, 2.641], [-0.757, 2.595, 1.605], [3.602, 1.658, -0.379], [3.011, 2.809, -1.699], [0.715, 2.565, -0.899], [2.058, 0.716, 1.165], [2.046, -0.595, -0.968], [1.488, -2.365, -2.376], [-0.041, -3.558, -3.756], [-2.213, -4.694, -4.052], [-3.603, -3.297, -0.455], [-1.513, -2.11, 0.015], [1.945, 1.57, 3.346], [0.755, 2.888, 5.072], [-2.286, 3.82, 2.481], [-1.243, 2.54, 0.642]],
 "forces": [[-0.012, -0.009, 0.009], [0.028, -0.014, 0.009], [0.012, 0.005, 0.013], [-0.01, -0.011, 0.002], [0.039, 0.019, -0.007], [0.007, 0.034, 0.063], [0.379, 0.215, 0.08], [1.851, 1.478, 1.155], [-1.305, -3.867, -5.783], [-0.841, 0.66, 1.821], [-0.374, 0.19, 0.638], [-0.041, 0.012, 0.045], [-0.001, 0.001, -0.02], [0.003, 0.006, 0.017], [0.017, 0.001, 0.007], [-0.005, -0.007, 0.013], [-0.022, 0.018, -0.016], [0.016, -0.007, 0.017], [-0.001, -0.003, -0.001], [0.002, 0.005, -0.007], [-0.013, 0.014, -0.01], [-0.011, 0.007, -0.004], [-0.025, -0.004, -0.003], [-0.007, 0.006, 0.004], [-0.229, -0.112, -0.019], [0.546, 1.348, 1.949], [0.008, 0.036, 0.057], [-0.008, -0.008, -0.004], [0.001, -0.003, -0.002], [-0.005, -0.003, -0.015], [0.009, -0.01, 0.003], [-0.007, 0.002, -0.013]],
 "work": [[0.0], [0.0], [0.0], [0.0], [0.0], [0.0], [0.0], [0.0], [0.387], [0.0], [0.0], [0.0], [0.0], [0.0], [0.0], [0.0], [0.0], [0.0], [0.0], [0.0], [0.0], [0.0], [0.0], [0.0], [0.0], [0.0], [0.0], [0.0], [0.0], [0.0], [0.0], [0.0]]}

Sum of the work: 0.387 eV. Energy above the relaxed shape: 0.402 eV

## C=C/C=C(/C(=O)OC)C(=O)C(C)C

{"atoms": ["C", "C", "C", "C", "C", "O", "O", "C", "C", "O", "C", "C", "C", "H", "H", "H", "H", "H", "H", "H", "H", "H", "H", "H", "H", "H", "H"],
 "positions": [[2.417, 3.41, 0.634], [1.708, 2.412, 0.087], [0.43, 1.912, 0.673], [-0.279, 0.875, 0.25], [-1.58, 0.627, 0.98], [-1.955, 1.168, 1.995], [-2.299, -0.333, 0.329], [-3.571, -0.645, 0.979], [0.096, 0.021, -0.832], [0.274, 0.494, -1.958], [0.408, -1.443, -0.57], [0.012, -2.338, -1.716], [1.901, -1.554, -0.243], [2.06, 3.956, 1.5], [3.366, 3.653, 0.197], [2.072, 1.833, -0.746], [0.045, 2.468, 1.519], [-4.007, -1.378, 0.338], [-4.175, 0.265, 1.002], [-3.439, -1.019, 1.952], [-0.154, -1.714, 0.352], [-1.058, -2.317, -1.94], [0.268, -3.388, -1.548], [0.522, -2.042, -2.608], [2.153, -2.549, 0.027], [2.484, -1.238, -1.101], [2.178, -0.877, 0.595]],
 "relaxed_positions": [[2.403, 3.369, 0.624], [1.704, 2.348, 0.108], [0.449, 1.92, 0.691], [-0.298, 0.882, 0.27], [-1.568, 0.601, 0.985], [-1.944, 1.149, 1.991], [-2.283, -0.336, 0.339], [-3.548, -0.637, 0.941], [0.108, 0.007, -0.878], [0.299, 0.471, -1.981], [0.397, -1.45, -0.563], [0.016, -2.352, -1.725], [1.894, -1.542, -0.247], [2.045, 3.907, 1.491], [3.338, 3.688, 0.188], [2.063, 1.829, -0.77], [0.086, 2.469, 1.553], [-3.996, -1.397, 0.311], [-4.168, 0.254, 0.971], [-3.404, -1.007, 1.953], [-0.165, -1.73, 0.328], [-1.053, -2.297, -1.929], [0.273, -3.386, -1.499], [0.547, -2.049, -2.626], [2.156, -2.563, 0.026], [2.477, -1.26, -1.125], [2.174, -0.885, 0.577]],
 "forces": [[-0.374, -0.398, -0.197], [-1.036, -0.894, 0.875], [1.582, 1.704, -0.172], [-1.794, 0.421, 1.838], [-0.018, -0.66, -0.081], [0.241, -0.18, -0.639], [-0.106, 0.429, 0.93], [0.374, 1.251, -1.467], [0.949, -0.841, -3.042], [-0.145, -0.376, 0.914], [-0.544, -0.089, 1.302], [-0.432, -0.545, -0.156], [-0.17, 1.538, 0.27], [0.079, -0.027, -0.11], [0.22, 0.309, 0.042], [0.208, 0.185, -0.248], [-0.058, -0.017, 0.055], [-0.337, -0.415, -0.314], [0.046, -0.244, 0.069], [0.374, -0.382, 1.17], [0.288, -0.018, -0.542], [0.065, 0.195, 0.188], [0.076, 0.178, 0.28], [0.327, 0.289, -0.562], [0.234, -0.874, 0.195], [0.138, -0.095, -0.192], [-0.188, -0.444, -0.404]],
 "work": [[0.012], [0.04], [0.02], [0.037], [0.008], [0.004], [0.003], [0.037], [0.082], [-0.008], [0.008], [0.004], [0.009], [0.001], [0.002], [0.002], [0.0], [0.006], [0.0], [0.005], [0.005], [0.003], [0.007], [0.008], [0.006], [0.003], [0.006]]}

Sum of the work: 0.310 eV. Energy above the relaxed shape: 0.306 eV

## CC[C@H]1C[C@H]1/C=C\c1ccc(N)cc1

{"atoms": ["C", "C", "C", "C", "C", "C", "C", "C", "C", "C", "C", "N", "C", "C", "H", "H", "H", "H", "H", "H", "H", "H", "H", "H", "H", "H", "H", "H", "H", "H", "H"],
 "positions": [[1.553, -1.496, 2.413], [0.934, -0.507, 3.242], [-0.49, -0.221, 2.846], [-1.226, 0.964, 3.052], [-0.701, 0.99, 1.589], [0.191, 1.675, 1.063], [0.764, 1.639, -0.276], [0.382, 0.889, -1.395], [-0.192, -0.545, -1.137], [-0.675, -1.112, -2.312], [-0.793, -0.676, -3.711], [-1.185, -1.215, -4.579], [-0.172, 0.63, -3.726], [0.218, 1.292, -2.657], [2.627, -1.658, 2.728], [1.704, -1.189, 1.24], [1.207, -2.411, 2.158], [1.457, 0.533, 3.211], [0.897, -1.032, 4.165], [-1.097, -1.141, 2.753], [-2.223, 0.942, 3.266], [-0.625, 1.703, 3.626], [-1.556, 0.558, 0.856], [0.927, 2.122, 1.785], [1.707, 2.404, -0.391], [-0.339, -0.807, -0.169], [-0.958, -2.213, -2.203], [-1.635, -2.319, -4.446], [-1.378, -1.001, -5.425], [-0.222, 0.884, -4.653], [0.754, 2.381, -2.695]],
 "relaxed_positions": [[1.654, -1.457, 2.327], [0.913, -0.469, 3.219], [-0.487, -0.209, 2.728], [-1.188, 1.078, 3.033], [-0.74, 0.799, 1.62], [0.37, 1.588, 1.048], [0.769, 1.596, -0.234], [0.26, 0.784, -1.345], [-0.258, -0.506, -1.187], [-0.712, -1.239, -2.273], [-0.665, -0.708, -3.563], [-1.07, -1.468, -4.663], [-0.131, 0.569, -3.738], [0.327, 1.292, -2.648], [2.656, -1.66, 2.702], [1.743, -1.066, 1.313], [1.117, -2.406, 2.276], [1.464, 0.473, 3.262], [0.868, -0.849, 4.242], [-1.117, -1.09, 2.687], [-2.247, 1.059, 3.245], [-0.628, 1.826, 3.579], [-1.518, 0.53, 0.92], [0.884, 2.257, 1.728], [1.548, 2.302, -0.503], [-0.282, -0.958, -0.205], [-1.096, -2.241, -2.124], [-1.753, -2.174, -4.447], [-1.353, -0.922, -5.46], [-0.066, 0.991, -4.732], [0.741, 2.279, -2.806]],
 "forces": [[5.498, 1.785, -5.138], [-1.68, 2.858, 0.194], [0.427, -2.211, -1.802], [3.599, 3.458, -0.152], [-12.562, -9.249, 3.977], [11.729, 5.741, -5.922], [1.743, 3.318, 3.622], [-3.12, -5.641, 2.637], [1.162, 5.473, -5.613], [-1.116, -4.131, 0.361], [11.191, 14.377, 23.497], [-9.997, -19.659, -12.587], [-2.348, -4.425, 0.923], [4.015, 5.944, 0.801], [-1.07, 0.071, -0.198], [-0.251, 0.195, 2.561], [-2.119, -3.013, 0.607], [-0.348, -2.134, 0.58], [0.119, 0.619, 1.745], [0.365, 0.506, -0.442], [-2.441, 0.026, 0.308], [-0.824, -0.224, -0.065], [1.973, 0.913, 1.674], [-0.776, 0.309, -0.763], [-2.443, -1.827, 0.152], [-0.134, -1.617, 2.35], [-0.125, 1.147, -0.077], [1.69, 3.834, -0.121], [-1.046, 2.608, -6.751], [0.474, 3.234, -5.471], [-1.583, -2.282, -0.884]],
 "work": [[0.533], [0.07], [0.094], [0.267], [1.19], [0.844], [0.009], [0.552], [0.209], [0.29], [2.225], [2.441], [0.081], [0.222], [-0.013], [0.101], [0.124], [0.078], [0.122], [0.024], [0.028], [-0.011], [0.078], [0.059], [0.279], [0.076], [-0.01], [0.178], [0.208], [0.426], [0.176]]}

Sum of the work: 10.949 eV. Energy above the relaxed shape: 10.137 eV

## CCOC(=O)CC(=O)O

{"atoms": ["C", "C", "O", "C", "O", "C", "C", "O", "O", "H", "H", "H", "H", "H", "H", "H", "H"],
 "positions": [[-0.966, 0.212, -2.457], [-0.606, -1.017, -1.657], [-0.762, -0.77, -0.239], [0.254, -0.174, 0.369], [1.282, 0.146, -0.191], [-0.045, 0.046, 1.828], [1.021, 0.703, 2.698], [0.805, 0.891, 3.862], [2.169, 1.049, 2.121], [-0.284, 1.029, -2.236], [-1.985, 0.525, -2.239], [-0.896, -0.015, -3.52], [0.417, -1.332, -1.844], [-1.42, -2.006, -1.894], [-0.294, -0.914, 2.279], [-0.949, 0.648, 1.906], [2.13, 0.812, 1.174]],
 "relaxed_positions": [[-0.966, 0.212, -2.457], [-0.606, -1.017, -1.657], [-0.762, -0.77, -0.239], [0.254, -0.174, 0.369], [1.282, 0.146, -0.191], [-0.045, 0.046, 1.828], [1.021, 0.703, 2.698], [0.805, 0.891, 3.862], [2.169, 1.049, 2.121], [-0.284, 1.029, -2.236], [-1.985, 0.525, -2.239], [-0.896, -0.015, -3.52], [0.417, -1.332, -1.844], [-1.286, -1.84, -1.855], [-0.294, -0.914, 2.279], [-0.949, 0.648, 1.906], [2.13, 0.812, 1.174]],
 "forces": [[-0.164, -0.201, -0.021], [-2.261, -2.579, -0.567], [-0.144, -0.12, -0.177], [0.029, 0.013, 0.037], [0.032, 0.005, -0.031], [-0.01, -0.013, -0.025], [0.0, -0.003, -0.045], [0.001, 0.005, 0.043], [0.016, 0.015, 0.029], [0.045, -0.003, 0.038], [0.011, 0.015, -0.005], [0.0, 0.001, 0.023], [-0.086, -0.165, -0.016], [2.539, 3.039, 0.727], [-0.002, -0.007, 0.006], [-0.003, 0.003, 0.004], [-0.003, -0.006, -0.018]],
 "work": [[0.0], [0.0], [0.0], [0.0], [0.0], [0.0], [0.0], [0.0], [0.0], [0.0], [0.0], [0.0], [0.0], [0.437], [0.0], [0.0], [0.0]]}

Sum of the work: 0.437 eV. Energy above the relaxed shape: 0.537 eV